**Calculated torsional profiles (gas phase, the rest relaxed at each angle, atoms numbered as in the SMILES, hydrogens last, from a machine-learned potential, ±0.4 kJ/mol)**

[SiH3]Cc1ccc(Cl)cc1

Si1-C2-C3-C4 angle (degrees): relative energy (kJ/mol)
0: 9.7
30: 7.8
60: 2.3
90: 0.0
120: 2.4
150: 7.6
180: 9.7
210: 7.6
240: 2.4
270: 0.0
300: 2.3
330: 7.8

C[C@@H](F)N(C)C

C1-C2-N4-C5 angle (degrees): relative energy (kJ/mol)
0: 23.9
30: 18.2
60: 14.3
90: 24.1
120: 28.2
150: 6.9
180: 0.0
210: 18.3
240: 46.0
270: 33.4
300: 17.0
330: 19.1

C#CCC(=C)C

C2-C3-C4-C5 angle (degrees): relative energy (kJ/mol)
0: 0.0
30: 4.7
60: 11.7
90: 6.0
120: 1.1
150: 5.1
180: 11.3
210: 5.1
240: 1.1
270: 6.0
300: 11.7
330: 4.7